**Effects of one substituent (calculated, isolated molecules, 298.15 K, machine-learned potential, ±0.02 eV)**

Bond dissociation enthalpy:

| substituent | molecule | product | bond dissociation enthalpy (eV) |
| --- | --- | --- | --- |
| vinyl | C=CC(C)CCO | C=C[C](C)CCO + [H] | 3.642 |
| ethynyl | C#CC(C)CCO | C#C[C](C)CCO + [H] | 3.725 |
| acetyl | CC(=O)C(C)CCO | C[C](CCO)C(C)=O + [H] | 3.823 |
| methoxycarbonyl | COC(=O)C(C)CCO | COC(=O)[C](C)CCO + [H] | 3.910 |
| peroxycarboxy | CC(CCO)C(=O)OO | C[C](CCO)C(=O)OO + [H] | 3.931 |
| cyano | CC(C#N)CCO | C[C](C#N)CCO + [H] | 3.934 |
| amino | CC(N)CCO | C[C](N)CCO + [H] | 3.983 |
| methylthio | CSC(C)CCO | CS[C](C)CCO + [H] | 4.008 |
| mercapto | CC(S)CCO | C[C](S)CCO + [H] | 4.009 |
| hydroxy | CC(O)CCO | C[C](O)CCO + [H] | 4.023 |
| nitro | CC(CCO)[N+](=O)[O-] | C[C](CCO)[N+](=O)[O-] + [H] | 4.047 |
| isopropyl | CC(C)C(C)CCO | C[C](CCO)C(C)C + [H] | 4.141 |
| methoxy | COC(C)CCO | CO[C](C)CCO + [H] | 4.142 |
| aminomethyl | CC(CN)CCO | C[C](CN)CCO + [H] | 4.153 |
| methylsulfonyl | CC(CCO)S(C)(=O)=O | C[C](CCO)S(C)(=O)=O + [H] | 4.163 |
| ethyl | CCC(C)CCO | CC[C](C)CCO + [H] | 4.167 |
| tert-butyl | CC(CCO)C(C)(C)C | C[C](CCO)C(C)(C)C + [H] | 4.181 |
| chloro | CC(Cl)CCO | C[C](Cl)CCO + [H] | 4.185 |
| bromo | CC(Br)CCO | C[C](Br)CCO + [H] | 4.225 |
| trifluoromethyl | CC(CCO)C(F)(F)F | C[C](CCO)C(F)(F)F + [H] | 4.288 |

Deprotonation enthalpy:

| substituent | molecule | product | deprotonation enthalpy (eV) |
| --- | --- | --- | --- |
| methylsulfonyl | CS(=O)(=O)COC(=O)CN | CS(=O)(=O)COC(=O)[CH-]N | 15.263 |
| methylsulfinyl | CS(=O)COC(=O)CN | CS(=O)COC(=O)[CH-]N | 15.452 |
| bromo | NCC(=O)OCBr | N[CH-]C(=O)OCBr | 15.492 |
| acetamido | CC(=O)NCOC(=O)CN | CC(=O)NCOC(=O)[CH-]N | 15.604 |
| acetyl | CC(=O)COC(=O)CN | CC(=O)COC(=O)[CH-]N | 15.661 |
| trifluoromethyl | NCC(=O)OCC(F)(F)F | N[CH-]C(=O)OCC(F)(F)F | 15.666 |
| formyl | NCC(=O)OCC=O | N[CH-]C(=O)OCC=O | 15.669 |
| phenoxy | NCC(=O)OCOc1ccccc1 | N[CH-]C(=O)OCOc1ccccc1 | 15.718 |
| acetoxy | CC(=O)OCOC(=O)CN | CC(=O)OCOC(=O)[CH-]N | 15.728 |
| mercapto | NCC(=O)OCS | N[CH-]C(=O)OCS | 15.778 |
| methoxy | COCOC(=O)CN | COCOC(=O)[CH-]N | 15.835 |
| carboxymethyl | NCC(=O)OCCC(=O)O | N[CH-]C(=O)OCCC(=O)O | 15.905 |
| aminomethyl | NCCOC(=O)CN | N[CH-]C(=O)OCCN | 15.924 |
| phenyl | NCC(=O)OCc1ccccc1 | N[CH-]C(=O)OCc1ccccc1 | 15.950 |
| vinyl | C=CCOC(=O)CN | C=CCOC(=O)[CH-]N | 16.033 |
| cyclopropyl | NCC(=O)OCC1CC1 | N[CH-]C(=O)OCC1CC1 | 16.070 |
| dimethylamino | CN(C)COC(=O)CN | CN(C)COC(=O)[CH-]N | 16.088 |
| ethyl | CCCOC(=O)CN | CCCOC(=O)[CH-]N | 16.097 |
| methyl | CCOC(=O)CN | CCOC(=O)[CH-]N | 16.136 |
| H | COC(=O)CN | COC(=O)[CH-]N | 16.168 |

Oxime formation with NO:

| substituent | molecule | product | reaction enthalpy (eV) |
| --- | --- | --- | --- |
| carboxy | [N-]=[N+]=CCC(=O)CC(=O)O | [N-]=[N+]=CCC(CC(=O)O)=NO + O | -0.508 |
| vinyl | C=CCC(=O)CC=[N+]=[N-] | C=CCC(CC=[N+]=[N-])=NO + O | -0.507 |
| H | CC(=O)CC=[N+]=[N-] | CC(CC=[N+]=[N-])=NO + O | -0.489 |
| dimethylamino | CN(C)CC(=O)CC=[N+]=[N-] | CN(C)CC(CC=[N+]=[N-])=NO + O | -0.485 |
| isopropyl | CC(C)CC(=O)CC=[N+]=[N-] | CC(C)CC(CC=[N+]=[N-])=NO + O | -0.473 |
| methyl | CCC(=O)CC=[N+]=[N-] | CCC(CC=[N+]=[N-])=NO + O | -0.462 |
| methoxycarbonyl | COC(=O)CC(=O)CC=[N+]=[N-] | COC(=O)CC(CC=[N+]=[N-])=NO + O | -0.460 |